**Enthalpies of isomers, calculated (isolated molecules, 298.15 K, from a machine-learned potential, ±1 kJ/mol)**

C12H15N

isomer                  ΔH relative to the lowest isomer listed (kJ/mol)
CN(C)/C=C/C=C/c1ccccc1  0
CN(C)/C=C/C=C\c1ccccc1  8
CN(C)/C=C\C=C\c1ccccc1  18
CN(C)/C=C\C=C/c1ccccc1  28

C7H12N2

isomer               ΔH relative to the lowest isomer listed (kJ/mol)
N#C[C@@H](CN)CC1CC1  0
CC#C/C=N\CN(C)C      152

C10H12O2S

isomer                 ΔH relative to the lowest isomer listed (kJ/mol)
CCCOC(=O)/C=C/c1cccs1  0
CCCOC(=O)/C=C\c1cccs1  17